Computed electron affinities of radicals (isolated molecules, 298.15 K, ±0.03 eV):

radical,anion,electron affinity (eV)
[NH]Cc1cccc(C(=O)NC[N+](=O)[O-])c1,[NH-]Cc1cccc(C(=O)NC[N+](=O)[O-])c1,1.503
NCc1cccc(C(=O)[N]C[N+](=O)[O-])c1,NCc1cccc(C(=O)[N-]C[N+](=O)[O-])c1,3.735
COC(=O)[CH]C(=O)N(C)C,COC(=O)[CH-]C(=O)N(C)C,2.365
[CH2]C(=O)Nc1cccc(C(=O)NCC(C)(C)C)c1,[CH2-]C(=O)Nc1cccc(C(=O)NCC(C)(C)C)c1,2.213
CC(=O)[N]c1cccc(C(=O)NCC(C)(C)C)c1,CC(=O)[N-]c1cccc(C(=O)NCC(C)(C)C)c1,2.997
CC(=O)Nc1cccc(C(=O)[N]CC(C)(C)C)c1,CC(=O)Nc1cccc(C(=O)[N-]CC(C)(C)C)c1,3.094